## Geometry (computed, isolated molecules, Å, at the energy minimum)

### COC(=O)CCCCCC(N)=O, C8H15NO3

27
COC(=O)CCCCCC(N)=O C8H15NO3
C 0.283 2.504 -2.374
O -0.070 2.420 -0.988
C -0.832 1.369 -0.663
O -1.217 0.562 -1.479
C -1.121 1.331 0.811
C 0.152 1.174 1.648
C 0.967 -0.089 1.373
C 0.270 -1.406 1.738
C -0.511 -2.050 0.594
C 0.434 -2.536 -0.490
N 0.149 -2.108 -1.745
O 1.368 -3.279 -0.243
H 0.868 3.412 -2.469
H 0.871 1.638 -2.665
H -0.611 2.554 -2.989
H -1.609 2.270 1.077
H -1.823 0.522 0.991
H -0.138 1.184 2.701
H 0.780 2.050 1.484
H 1.279 -0.113 0.324
H 1.889 -0.008 1.951
H 1.018 -2.131 2.057
H -0.397 -1.241 2.587
H -1.033 -2.933 0.964
H -1.255 -1.377 0.172
H -0.495 -1.350 -1.893
H 0.786 -2.367 -2.477

Rotational constants (GHz): 1.267, 0.628, 0.495

### CC[C@H](NNC(C)=O)C(=O)O, C6H12N2O3

23
CC[C@H](NNC(C)=O)C(=O)O C6H12N2O3
C 2.241 -0.089 2.154
C 1.423 -0.738 1.047
C -0.054 -0.416 1.159
N -0.844 -1.211 0.198
N -0.568 -0.857 -1.132
C -1.375 0.025 -1.787
C -1.047 0.238 -3.239
O -2.272 0.615 -1.210
C -0.316 1.068 0.969
O 0.317 1.798 0.252
O -1.384 1.473 1.680
H 1.888 -0.401 3.137
H 2.181 0.997 2.099
H 3.290 -0.368 2.073
H 1.524 -1.824 1.083
H 1.781 -0.399 0.075
H -0.430 -0.705 2.141
H -1.828 -0.998 0.337
H -0.038 -1.531 -1.653
H -0.560 1.207 -3.330
H -0.383 -0.525 -3.640
H -1.970 0.264 -3.810
H -1.577 2.377 1.400

Rotational constants (GHz): 1.695, 0.792, 0.684

### NCC[C@H](CC=O)[N+](=O)[O-], C5H10N2O3

20
NCC[C@H](CC=O)[N+](=O)[O-] C5H10N2O3
N 1.725 -0.840 1.777
C 1.543 0.551 1.367
C 1.032 0.625 -0.066
C -0.251 -0.158 -0.317
C -0.751 0.006 -1.734
C -1.984 -0.805 -2.029
O -2.490 -1.558 -1.235
N -1.294 0.334 0.652
O -1.359 -0.238 1.729
O -1.962 1.305 0.332
H 2.357 -0.890 2.564
H 0.841 -1.216 2.095
H 2.511 1.050 1.400
H 0.873 1.110 2.027
H 0.876 1.666 -0.354
H 1.787 0.198 -0.729
H -0.121 -1.205 -0.061
H 0.035 -0.310 -2.426
H -0.960 1.053 -1.954
H -2.409 -0.677 -3.039

Rotational constants (GHz): 2.099, 0.915, 0.836